Deprotonation enthalpies (computed, gas phase, 298.15 K, ±0.5 kcal/mol)

**O=CCS(=O)(=O)O**

| ion formed | atom | deprotonation enthalpy (kcal/mol) |
| --- | --- | --- |
| O=CCS(=O)(=O)[O-] | O | 309.9 |

**COC(=O)C1CCN(CN)C1**

| ion formed | atom | deprotonation enthalpy (kcal/mol) |
| --- | --- | --- |
| COC(=O)[C-]1CCN(CN)C1 | C | 367.5 |
| COC(=O)C1CCN(C[NH-])C1 | N | 387.6 |

**CN(C)COC(=O)C(N)CN**

| ion formed | atom | deprotonation enthalpy (kcal/mol) |
| --- | --- | --- |
| CN(C)COC(=O)[C-](N)CN | C | 365.1 |
| CN(C)COC(=O)C([NH-])CN | N | 379.7 |
| CN(C)COC(=O)C(N)C[NH-] | N | 384.2 |

**CC(C)(C)CC=CC(=O)CCl**

| ion formed | atom | deprotonation enthalpy (kcal/mol) |
| --- | --- | --- |
| CC(C)(C)CC=CC(=O)[CH-]Cl | C | 354.5 |